Geometry and vibrations (computed, isolated molecules, Å, at the energy minimum)

O=CN(CBr)COc1ccccc1, C9H10BrNO2:

Harmonic vibrations (cm^-1): 25, 45, 54, 94, 105, 178, 226, 273, 290, 323, 389, 419, 424, 515, 535, 600, 619, 633, 699, 708, 768, 794, 848, 889, 912, 919, 986, 1002, 1015, 1025, 1046, 1088, 1091, 1116, 1170, 1173, 1203, 1250, 1263, 1293, 1318, 1346, 1366, 1424, 1435, 1452, 1492, 1494, 1526, 1536, 1641, 1651, 1764, 3005, 3085, 3126, 3149, 3185, 3192, 3202, 3204, 3211, 3214
Zero-point energy: 4.899 eV
Entropy at 298.15 K (vibrations below 60 cm^-1 counted as 60): 467.9 J/(mol K)
Rotational constants (GHz): 1.256, 0.273, 0.239

23
O=CN(CBr)COc1ccccc1 C9H10BrNO2
O -2.377 -0.973 -1.743
C -1.947 0.148 -1.890
N -0.620 0.487 -1.845
C -0.216 1.817 -2.101
Br 0.312 2.109 -3.983
C 0.409 -0.525 -1.734
O 1.298 -0.240 -0.685
C 0.856 -0.413 0.605
C -0.374 -0.964 0.948
C -0.693 -1.108 2.298
C 0.191 -0.709 3.290
C 1.417 -0.155 2.928
C 1.750 -0.004 1.591
H -2.593 1.021 -2.058
H 0.662 2.073 -1.522
H -1.028 2.510 -1.919
H 1.023 -0.516 -2.632
H -0.086 -1.487 -1.622
H -1.085 -1.282 0.200
H -1.648 -1.539 2.564
H -0.067 -0.829 4.332
H 2.116 0.160 3.689
H 2.698 0.419 1.291

O=CN(CBr)C[N+](=O)[O-], C3H5BrN2O3:

Harmonic vibrations (cm^-1): 40, 47, 58, 105, 189, 262, 303, 368, 397, 516, 572, 629, 678, 723, 904, 908, 961, 1020, 1042, 1173, 1249, 1282, 1344, 1363, 1402, 1435, 1446, 1464, 1503, 1633, 1782, 3021, 3106, 3124, 3186, 3198
Zero-point energy: 2.631 eV
Entropy at 298.15 K (vibrations below 60 cm^-1 counted as 60): 416.5 J/(mol K)
Rotational constants (GHz): 1.656, 0.617, 0.506

14
O=CN(CBr)C[N+](=O)[O-] C3H5BrN2O3
O 0.968 1.592 1.708
C 0.093 1.528 0.882
N -0.048 0.486 -0.010
C -1.106 0.472 -0.951
Br -0.508 0.954 -2.764
C 0.908 -0.555 -0.004
N 0.391 -1.802 0.696
O 1.196 -2.710 0.787
O -0.762 -1.817 1.086
H -0.683 2.294 0.755
H -1.858 1.204 -0.681
H -1.546 -0.513 -1.044
H 1.165 -0.880 -1.009
H 1.790 -0.254 0.550

O=CN(CC(=O)O)Cc1ccc(F)cc1, C10H10FNO3:

Harmonic vibrations (cm^-1): 19, 25, 34, 53, 66, 145, 164, 251, 268, 324, 337, 352, 380, 422, 424, 484, 498, 508, 548, 640, 647, 657, 697, 739, 777, 834, 848, 862, 876, 934, 955, 980, 988, 1017, 1030, 1034, 1114, 1167, 1177, 1205, 1232, 1245, 1268, 1319, 1323, 1326, 1329, 1386, 1422, 1434, 1450, 1452, 1474, 1502, 1554, 1646, 1660, 1752, 1827, 2995, 3049, 3062, 3095, 3125, 3180, 3181, 3217, 3218, 3774
Zero-point energy: 5.206 eV
Entropy at 298.15 K (vibrations below 60 cm^-1 counted as 60): 493.7 J/(mol K)
Rotational constants (GHz): 1.024, 0.317, 0.275

25
O=CN(CC(=O)O)Cc1ccc(F)cc1 C10H10FNO3
O 3.459 -0.025 -1.601
C 2.652 -0.678 -0.974
N 1.323 -0.403 -0.892
C 0.796 0.708 -1.633
C 0.063 0.271 -2.881
O -0.066 -0.861 -3.261
O -0.448 1.335 -3.524
C 0.405 -1.272 -0.181
C -0.340 -0.548 0.914
C -1.730 -0.559 0.950
C -2.426 0.099 1.961
C -1.701 0.769 2.926
F -2.359 1.411 3.904
C -0.317 0.806 2.921
C 0.358 0.142 1.906
H 2.930 -1.565 -0.387
H 0.111 1.293 -1.017
H 1.624 1.350 -1.929
H -0.892 0.996 -4.312
H 0.997 -2.087 0.238
H -0.302 -1.712 -0.886
H -2.280 -1.086 0.182
H -3.505 0.101 2.001
H 0.208 1.344 3.696
H 1.440 0.168 1.880

O=CN(CC(F)F)CC(F)F, C5H7F4NO:

Harmonic vibrations (cm^-1): 44, 50, 67, 79, 103, 167, 262, 270, 314, 354, 419, 448, 501, 526, 571, 630, 785, 869, 920, 940, 967, 1027, 1094, 1114, 1121, 1156, 1175, 1236, 1258, 1332, 1355, 1398, 1404, 1417, 1418, 1432, 1453, 1460, 1472, 1491, 1756, 3009, 3072, 3096, 3100, 3126, 3128, 3162
Zero-point energy: 3.567 eV
Entropy at 298.15 K (vibrations below 60 cm^-1 counted as 60): 443.2 J/(mol K)
Rotational constants (GHz): 1.548, 0.676, 0.558

18
O=CN(CC(F)F)CC(F)F C5H7F4NO
O 0.899 1.932 -1.621
C 0.865 0.735 -1.427
N 0.237 0.155 -0.368
C 0.190 -1.279 -0.224
C 1.284 -1.816 0.674
F 2.497 -1.499 0.158
F 1.212 -1.246 1.904
C -0.416 1.016 0.599
C -1.796 1.405 0.126
F -2.558 0.282 -0.021
F -2.389 2.172 1.071
H 1.337 0.004 -2.097
H -0.778 -1.580 0.172
H 0.310 -1.745 -1.201
H 1.234 -2.898 0.796
H 0.175 1.920 0.726
H -0.502 0.501 1.552
H -1.798 1.942 -0.820

O=CN(CC(F)F)CC1CCC1, C8H13F2NO:

Harmonic vibrations (cm^-1): 39, 43, 55, 71, 86, 144, 161, 246, 297, 309, 332, 411, 420, 454, 514, 579, 633, 702, 769, 797, 887, 895, 915, 939, 943, 971, 986, 1027, 1075, 1089, 1116, 1129, 1149, 1157, 1207, 1226, 1233, 1260, 1262, 1274, 1282, 1298, 1328, 1353, 1364, 1404, 1414, 1421, 1450, 1459, 1475, 1484, 1491, 1500, 1519, 1742, 2998, 3042, 3048, 3051, 3058, 3073, 3077, 3093, 3119, 3121, 3126, 3137, 3144
Zero-point energy: 5.695 eV
Entropy at 298.15 K (vibrations below 60 cm^-1 counted as 60): 467.8 J/(mol K)
Rotational constants (GHz): 1.528, 0.472, 0.405

25
O=CN(CC(F)F)CC1CCC1 C8H13F2NO
O -2.351 0.484 -2.326
C -1.449 0.838 -1.590
N -0.429 0.038 -1.196
C -0.427 -1.334 -1.652
C 0.149 -1.442 -3.044
F 1.447 -1.026 -3.037
F 0.147 -2.743 -3.426
C 0.615 0.506 -0.299
C 0.413 0.046 1.127
C 1.386 0.580 2.202
C 0.184 0.691 3.166
C -0.751 0.661 1.937
H -1.378 1.854 -1.178
H 0.177 -1.943 -0.982
H -1.446 -1.714 -1.675
H -0.394 -0.855 -3.782
H 0.613 1.597 -0.330
H 1.581 0.174 -0.684
H 0.367 -1.044 1.174
H 1.763 1.566 1.925
H 2.222 -0.052 2.491
H 0.076 -0.211 3.766
H 0.136 1.559 3.818
H -0.972 1.671 1.585
H -1.681 0.101 2.010

O=CN(C[C@@H]1CO1)CC(F)(F)F, C6H8F3NO2:

Harmonic vibrations (cm^-1): 32, 42, 59, 84, 108, 178, 259, 261, 290, 334, 348, 410, 430, 532, 537, 550, 653, 733, 793, 848, 868, 901, 950, 966, 988, 1027, 1104, 1138, 1159, 1164, 1178, 1205, 1247, 1284, 1299, 1306, 1342, 1369, 1431, 1440, 1459, 1467, 1474, 1490, 1535, 1758, 2997, 3079, 3082, 3118, 3137, 3142, 3154, 3216
Zero-point energy: 4.027 eV
Entropy at 298.15 K (vibrations below 60 cm^-1 counted as 60): 453.7 J/(mol K)
Rotational constants (GHz): 1.225, 0.646, 0.483

20
O=CN(C[C@@H]1CO1)CC(F)(F)F C6H8F3NO2
O -0.598 -0.504 2.859
C -0.484 -1.122 1.822
N -0.338 -0.549 0.595
C -0.263 0.901 0.492
C 1.159 1.375 0.494
C 1.576 2.502 -0.334
O 1.875 1.160 -0.732
C -0.105 -1.360 -0.572
C -1.371 -1.620 -1.360
F -2.281 -2.267 -0.629
F -1.939 -0.487 -1.789
F -1.100 -2.369 -2.432
H -0.490 -2.220 1.777
H -0.793 1.312 1.349
H -0.757 1.219 -0.425
H 1.732 1.142 1.384
H 0.839 3.004 -0.949
H 2.434 3.090 -0.040
H 0.615 -0.876 -1.229
H 0.292 -2.332 -0.281